# Computed conformers of CCC/C(=N/CCOC)OC (isolated molecules, atoms numbered as in the SMILES, hydrogens last, machine-learned potential, ±0.4 kJ/mol)

conformer: shape, relative energy (kJ/mol)
1: C1-C2-C3-C4 180°; C2-C3-C4-N5 97°; C4-N5-C6-C7 -176°; N5-C6-C7-O8 -179°; C6-C7-O8-C9 -180°, 0.00
2: C1-C2-C3-C4 -179°; C2-C3-C4-N5 1°; C4-N5-C6-C7 -108°; N5-C6-C7-O8 69°; C6-C7-O8-C9 -176°, 0.56
3: C1-C2-C3-C4 -63°; C2-C3-C4-N5 101°; C4-N5-C6-C7 -178°; N5-C6-C7-O8 179°; C6-C7-O8-C9 179°, 0.59
4: C1-C2-C3-C4 73°; C2-C3-C4-N5 6°; C4-N5-C6-C7 -99°; N5-C6-C7-O8 66°; C6-C7-O8-C9 76°, 1.33
5: C1-C2-C3-C4 179°; C2-C3-C4-N5 98°; C4-N5-C6-C7 -170°; N5-C6-C7-O8 73°; C6-C7-O8-C9 -174°, 2.97